Effects of one substituent (computed, isolated molecules, 298.15 K, ±2 kJ/mol)

**Bond dissociation enthalpy**

substituent: molecule; product; bond dissociation enthalpy (kJ/mol)
formyl: C=Cc1cncc(C=O)c1; C=Cc1[c]ncc(C=O)c1 + [H]; 446
dimethylamino: C=Cc1cncc(N(C)C)c1; C=Cc1[c]ncc(N(C)C)c1 + [H]; 449
aminomethyl: C=Cc1cncc(CN)c1; C=Cc1[c]ncc(CN)c1 + [H]; 445
amino: C=Cc1cncc(N)c1; C=Cc1[c]ncc(N)c1 + [H]; 449
acetoxy: C=Cc1cncc(OC(C)=O)c1; C=Cc1[c]ncc(OC(C)=O)c1 + [H]; 451
fluoro: C=Cc1cncc(F)c1; C=Cc1[c]ncc(F)c1 + [H]; 450
methyl: C=Cc1cncc(C)c1; C=Cc1[c]ncc(C)c1 + [H]; 445
ethynyl: C#Cc1cncc(C=C)c1; C#Cc1cn[c]c(C=C)c1 + [H]; 447
cyano: C=Cc1cncc(C#N)c1; C=Cc1[c]ncc(C#N)c1 + [H]; 447
isopropyl: C=Cc1cncc(C(C)C)c1; C=Cc1[c]ncc(C(C)C)c1 + [H]; 445
trifluoromethyl: C=Cc1cncc(C(F)(F)F)c1; C=Cc1[c]ncc(C(F)(F)F)c1 + [H]; 446
methoxycarbonyl: C=Cc1cncc(C(=O)OC)c1; C=Cc1[c]ncc(C(=O)OC)c1 + [H]; 446
hydroxymethyl: C=Cc1cncc(CO)c1; C=Cc1[c]ncc(CO)c1 + [H]; 445
methoxy: C=Cc1cncc(OC)c1; C=Cc1[c]ncc(OC)c1 + [H]; 449
mercapto: C=Cc1cncc(S)c1; C=Cc1[c]ncc(S)c1 + [H]; 448
hydroxy: C=Cc1cncc(O)c1; C=Cc1[c]ncc(O)c1 + [H]; 450
benzyl: C=Cc1cncc(Cc2ccccc2)c1; C=Cc1[c]ncc(Cc2ccccc2)c1 + [H]; 446
tert-butyl: C=Cc1cncc(C(C)(C)C)c1; C=Cc1[c]ncc(C(C)(C)C)c1 + [H]; 444
H: C=Cc1cccnc1; C=Cc1[c]nccc1 + [H]; 445
methylthio: C=Cc1cncc(SC)c1; C=Cc1[c]ncc(SC)c1 + [H]; 446
methylsulfonyl: C=Cc1cncc(S(C)(=O)=O)c1; C=Cc1[c]ncc(S(C)(=O)=O)c1 + [H]; 447
ethyl: C=Cc1cncc(CC)c1; C=Cc1[c]ncc(CC)c1 + [H]; 446
nitro: C=Cc1cncc([N+](=O)[O-])c1; C=Cc1[c]ncc([N+](=O)[O-])c1 + [H]; 449
carboxy: C=Cc1cncc(C(=O)O)c1; C=Cc1[c]ncc(C(=O)O)c1 + [H]; 447
bromo: C=Cc1cncc(Br)c1; C=Cc1[c]ncc(Br)c1 + [H]; 448
phenyl: C=Cc1cncc(-c2ccccc2)c1; C=Cc1[c]ncc(-c2ccccc2)c1 + [H]; 446
chloro: C=Cc1cncc(Cl)c1; C=Cc1[c]ncc(Cl)c1 + [H]; 449
cyclopropyl: C=Cc1cncc(C2CC2)c1; C=Cc1[c]ncc(C2CC2)c1 + [H]; 446
acetamido: C=Cc1cncc(NC(C)=O)c1; C=Cc1[c]ncc(NC(C)=O)c1 + [H]; 451
carbamoyl: C=Cc1cncc(C(N)=O)c1; C=Cc1[c]ncc(C(N)=O)c1 + [H]; 447
vinyl: C=Cc1cncc(C=C)c1; C=Cc1[c]ncc(C=C)c1 + [H]; 446
acetyl: C=Cc1cncc(C(C)=O)c1; C=Cc1[c]ncc(C(C)=O)c1 + [H]; 446

isopropenyl: C=C(C)C(=O)CCC(=O)C(=O)O; C=C(C)C(=O)C[CH]C(=O)C(=O)O + [H]; 383
H: O=CCCC(=O)C(=O)O; O=CC[CH]C(=O)C(=O)O + [H]; 386
4-chlorophenyl: O=C(O)C(=O)CCC(=O)c1ccc(Cl)cc1; O=C(O)C(=O)[CH]CC(=O)c1ccc(Cl)cc1 + [H]; 384
2-hydroxyethyl: O=C(CCO)CCC(=O)C(=O)O; O=C(C[CH]C(=O)C(=O)O)CCO + [H]; 387
formyl: O=CC(=O)CCC(=O)C(=O)O; O=CC(=O)C[CH]C(=O)C(=O)O + [H]; 387
cyano: N#CC(=O)CCC(=O)C(=O)O; N#CC(=O)C[CH]C(=O)C(=O)O + [H]; 389
carboxy: O=C(O)C(=O)CCC(=O)C(=O)O; O=C(O)C(=O)[CH]CC(=O)C(=O)O + [H]; 384
methylsulfonyl: CS(=O)(=O)C(=O)CCC(=O)C(=O)O; CS(=O)(=O)C(=O)C[CH]C(=O)C(=O)O + [H]; 388
acetoxy: CC(=O)OC(=O)CCC(=O)C(=O)O; CC(=O)OC(=O)C[CH]C(=O)C(=O)O + [H]; 390

**Proton affinity**

substituent: molecule; product; proton affinity (kJ/mol)
chloro: O=[N+]([O-])c1nccc(Cl)n1; O=[N+]([O-])c1nc(Cl)cc[nH+]1; 832
hydroxy: O=[N+]([O-])c1nccc(O)n1; O=[N+]([O-])c1nc(O)cc[nH+]1; 859
benzyl: O=[N+]([O-])c1nccc(Cc2ccccc2)n1; O=[N+]([O-])c1nc(Cc2ccccc2)cc[nH+]1; 871
cyano: N#Cc1ccnc([N+](=O)[O-])n1; N#Cc1cc[nH+]c([N+](=O)[O-])n1; 798
H: O=[N+]([O-])c1ncccn1; O=[N+]([O-])c1nccc[nH+]1; 839
carboxy: O=C(O)c1ccnc([N+](=O)[O-])n1; O=C(O)c1cc[nH+]c([N+](=O)[O-])n1; 818
methoxycarbonyl: COC(=O)c1ccnc([N+](=O)[O-])n1; COC(=O)c1cc[nH+]c([N+](=O)[O-])n1; 840
amino: Nc1ccnc([N+](=O)[O-])n1; Nc1cc[nH+]c([N+](=O)[O-])n1; 903
ethynyl: C#Cc1ccnc([N+](=O)[O-])n1; C#Cc1cc[nH+]c([N+](=O)[O-])n1; 851
carbamoyl: NC(=O)c1ccnc([N+](=O)[O-])n1; NC(=O)c1cc[nH+]c([N+](=O)[O-])n1; 832
hydroxymethyl: O=[N+]([O-])c1nccc(CO)n1; O=[N+]([O-])c1nc(CO)cc[nH+]1; 863
aminomethyl: NCc1ccnc([N+](=O)[O-])n1; NCc1cc[nH+]c([N+](=O)[O-])n1; 872
acetyl: CC(=O)c1ccnc([N+](=O)[O-])n1; CC(=O)c1cc[nH+]c([N+](=O)[O-])n1; 834
methylsulfonyl: CS(=O)(=O)c1ccnc([N+](=O)[O-])n1; CS(=O)(=O)c1cc[nH+]c([N+](=O)[O-])n1; 816
isopropyl: CC(C)c1ccnc([N+](=O)[O-])n1; CC(C)c1cc[nH+]c([N+](=O)[O-])n1; 870
vinyl: C=Cc1ccnc([N+](=O)[O-])n1; C=Cc1cc[nH+]c([N+](=O)[O-])n1; 871
acetamido: CC(=O)Nc1ccnc([N+](=O)[O-])n1; CC(=O)Nc1cc[nH+]c([N+](=O)[O-])n1; 885
formyl: O=Cc1ccnc([N+](=O)[O-])n1; O=Cc1cc[nH+]c([N+](=O)[O-])n1; 821
methoxy: COc1ccnc([N+](=O)[O-])n1; COc1cc[nH+]c([N+](=O)[O-])n1; 879
phenyl: O=[N+]([O-])c1nccc(-c2ccccc2)n1; O=[N+]([O-])c1nc(-c2ccccc2)cc[nH+]1; 887
nitro: O=[N+]([O-])c1ccnc([N+](=O)[O-])n1; O=[N+]([O-])c1cc[nH+]c([N+](=O)[O-])n1; 789
cyclopropyl: O=[N+]([O-])c1nccc(C2CC2)n1; O=[N+]([O-])c1nc(C2CC2)cc[nH+]1; 881
bromo: O=[N+]([O-])c1nccc(Br)n1; O=[N+]([O-])c1nc(Br)cc[nH+]1; 836
dimethylamino: CN(C)c1ccnc([N+](=O)[O-])n1; CN(C)c1cc[nH+]c([N+](=O)[O-])n1; 932
acetoxy: CC(=O)Oc1ccnc([N+](=O)[O-])n1; CC(=O)Oc1cc[nH+]c([N+](=O)[O-])n1; 863
methylthio: CSc1ccnc([N+](=O)[O-])n1; CSc1cc[nH+]c([N+](=O)[O-])n1; 881
mercapto: O=[N+]([O-])c1nccc(S)n1; O=[N+]([O-])c1nc(S)cc[nH+]1; 863
fluoro: O=[N+]([O-])c1nccc(F)n1; O=[N+]([O-])c1nc(F)cc[nH+]1; 823
ethyl: CCc1ccnc([N+](=O)[O-])n1; CCc1cc[nH+]c([N+](=O)[O-])n1; 864
trifluoromethyl: O=[N+]([O-])c1nccc(C(F)(F)F)n1; O=[N+]([O-])c1nc(C(F)(F)F)cc[nH+]1; 806
tert-butyl: CC(C)(C)c1ccnc([N+](=O)[O-])n1; CC(C)(C)c1cc[nH+]c([N+](=O)[O-])n1; 874